## Calculated conformers (isolated molecules, atoms numbered as in the SMILES, hydrogens last, from a machine-learned potential, ±0.4 kJ/mol)

### C[C@@H](c1ccccc1)[C@@H]1CCC[C@H]2NC[C@H]12

| conformer | shape | energy above the lowest (kJ/mol) |
| --- | --- | --- |
| 1 | C1-C2-C3-C4 65°; C1-C2-C9-C10 -170° | 0.0 |
| 2 | C1-C2-C3-C4 -118°; C1-C2-C9-C10 -164°; C2 on C9 axial; N14 on C13 equatorial; C15 on C16 equatorial | 2.2 |
| 3 | C1-C2-C3-C4 -116°; C1-C2-C9-C10 -170° | 11.2 |
| 4 | C1-C2-C3-C4 17°; C1-C2-C9-C10 61° | 13.0 |

### CC(=O)[C@@H]1CCCN[C@@]1(OCN1CC1)OC(=O)c1nnns1

| conformer | shape | energy above the lowest (kJ/mol) |
| --- | --- | --- |
| 1 | C1-C2-C4-C5 22°; N8-C9-O10-C11 55°; C9-O10-C11-N12 133°; O10-C11-N12-C13 -35°; N8-C9-O15-C16 64°; C2 on C4 equatorial; O10 on C9 axial; O15 on C9 equatorial; hydrogen bond N8-H···O17 2.16 Å | 0.0 |
| 2 | C1-C2-C4-C5 22°; N8-C9-O10-C11 70°; C9-O10-C11-N12 -68°; O10-C11-N12-C13 -87°; N8-C9-O15-C16 69°; C2 on C4 equatorial; O10 on C9 axial; O15 on C9 equatorial; hydrogen bond N8-H···N12 2.25 Å | 6.2 |
| 3 | C1-C2-C4-C5 -174°; N8-C9-O10-C11 50°; C9-O10-C11-N12 168°; O10-C11-N12-C13 -39°; N8-C9-O15-C16 65°; C2 on C4 equatorial; O10 on C9 axial; O15 on C9 equatorial | 13.4 |
| 4 | C1-C2-C4-C5 -121°; N8-C9-O10-C11 -24°; C9-O10-C11-N12 98°; O10-C11-N12-C13 -178°; N8-C9-O15-C16 -52°; C2 on C4 axial; O10 on C9 equatorial; O15 on C9 axial; hydrogen bond N8-H···O17 2.14 Å | 21.2 |
| 5 | C1-C2-C4-C5 -172°; N8-C9-O10-C11 58°; C9-O10-C11-N12 86°; O10-C11-N12-C13 83°; N8-C9-O15-C16 -41°; hydrogen bond N8-H···O17 2.03 Å | 26.7 |

### C(=C/[C@]12CCN[C@@H]1NCC2)/c1ccccc1

| conformer | shape | energy above the lowest (kJ/mol) |
| --- | --- | --- |
| 1 | C1-C2-C3-C4 -88°; C2-C1-C11-C12 -161° | 0.0 |
| 2 | C1-C2-C3-C4 -72°; C2-C1-C11-C12 -3° | 0.9 |

### C(=C\[C@]12CCN[C@H]1NCC2)/c1ccccc1

| conformer | shape | energy above the lowest (kJ/mol) |
| --- | --- | --- |
| 1 | C1-C2-C3-C4 -128°; C2-C1-C11-C12 13° | 0.0 |
| 2 | C1-C2-C3-C4 140°; C2-C1-C11-C12 -4° | 5.3 |
| 3 | C1-C2-C3-C4 138°; C2-C1-C11-C12 -21° | 5.7 |
| 4 | C1-C2-C3-C4 1°; C2-C1-C11-C12 18° | 8.0 |
| 5 | C1-C2-C3-C4 96°; C2-C1-C11-C12 161° | 9.4 |

### CCCc1cc(/N=C/c2cc(F)cc(CN)c2CC(C)=O)cnn1

| conformer | shape | energy above the lowest (kJ/mol) |
| --- | --- | --- |
| 1 | C1-C2-C3-C4 64°; C2-C3-C4-C5 -105°; C5-C6-N7-C8 -42°; N7-C8-C9-C10 19°; C13-C14-C15-N16 -108° | 0.0 |
| 2 | C1-C2-C3-C4 180°; C2-C3-C4-C5 94°; C5-C6-N7-C8 52°; N7-C8-C9-C10 -171°; C13-C14-C15-N16 121° | 3.3 |
| 3 | C1-C2-C3-C4 -62°; C2-C3-C4-C5 -68°; C5-C6-N7-C8 52°; N7-C8-C9-C10 176°; C13-C14-C15-N16 -100° | 3.4 |
| 4 | C1-C2-C3-C4 -63°; C2-C3-C4-C5 -71°; C5-C6-N7-C8 48°; N7-C8-C9-C10 -168°; C13-C14-C15-N16 9° | 5.1 |
| 5 | C1-C2-C3-C4 -179°; C2-C3-C4-C5 -90°; C5-C6-N7-C8 48°; N7-C8-C9-C10 -178°; C13-C14-C15-N16 100° | 7.3 |

### CCCc1cc(/N=C\c2cc(F)cc(CN)c2CC(C)=O)cnn1

| conformer | shape | energy above the lowest (kJ/mol) |
| --- | --- | --- |
| 1 | C1-C2-C3-C4 179°; C2-C3-C4-C5 83°; C5-C6-N7-C8 62°; N7-C8-C9-C10 49°; C13-C14-C15-N16 120° | 0.0 |
| 2 | C1-C2-C3-C4 180°; C2-C3-C4-C5 -88°; C5-C6-N7-C8 125°; N7-C8-C9-C10 112°; C13-C14-C15-N16 115° | 1.9 |
| 3 | C1-C2-C3-C4 61°; C2-C3-C4-C5 66°; C5-C6-N7-C8 -53°; N7-C8-C9-C10 118°; C13-C14-C15-N16 91° | 4.7 |
| 4 | C1-C2-C3-C4 -179°; C2-C3-C4-C5 -92°; C5-C6-N7-C8 -61°; N7-C8-C9-C10 -51°; C13-C14-C15-N16 109° | 5.6 |
| 5 | C1-C2-C3-C4 179°; C2-C3-C4-C5 -89°; C5-C6-N7-C8 126°; N7-C8-C9-C10 -47°; C13-C14-C15-N16 8° | 7.9 |